Bonds broken and formed (calculated, gas phase, 298.15 K, bond dissociation enthalpies in kJ/mol, machine-learned potential, ±2 kJ/mol)

CC(=O)Cc1ccc(C(F)(F)F)cc1 + O (water) -> CC(=O)C(O)c1ccc(C(F)(F)F)cc1 + [H][H] (hydrogen)
Broken: C-H in CC(=O)Cc1ccc(C(F)(F)F)cc1 353, O-H in O (water) 496
Formed: C-O in CC(=O)C(O)c1ccc(C(F)(F)F)cc1 340, H-H in [H][H] (hydrogen) 435
ΔH = 849 - 775 = 74 kJ/mol

CC(=O)Cc1ccc(F)cc1 + ClCl (chlorine) -> CC(=O)CCl + Fc1ccc(Cl)cc1
Broken: C-C in CC(=O)Cc1ccc(F)cc1 408, Cl-Cl in ClCl (chlorine) 242
Formed: C-Cl in CC(=O)CCl 319, C-Cl in Fc1ccc(Cl)cc1 406
ΔH = 650 - 725 = -75 kJ/mol